Computed geometry and vibrations (isolated molecules, Å, at the energy minimum)

C[C@@]12NCC[C@H]1CNC[C@@H]2Cl, C8H15ClN2

26
C[C@@]12NCC[C@H]1CNC[C@@H]2Cl
H 2.58 0.94 -0.82
C -2.09 -0.84 -1.02
Cl 2.00 -1.96 -0.73
H -2.09 1.31 -0.56
N 2.09 1.24 0.01
H -1.67 0.96 -2.23
H 1.23 -1.78 1.46
C 2.11 0.15 0.98
H -0.51 -2.14 -0.96
N -1.05 -1.62 -0.29
H 1.77 0.54 1.94
C -0.17 -0.60 0.29
H -2.29 -1.33 -1.97
H 3.14 -0.17 1.11
H -3.01 -0.84 -0.45
C 0.74 1.67 -0.37
H 0.84 2.40 -1.17
H 0.28 2.18 0.48
H 0.43 0.01 -1.64
C -0.84 -0.12 1.58
C 1.24 -1.06 0.64
H -1.88 0.14 1.39
C -0.10 0.48 -0.80
C -1.56 0.61 -1.21
H -0.36 0.75 2.02
H -0.83 -0.93 2.31

Frequencies (harmonic, cm-1): 128, 148, 151, 199, 230, 272, 287, 344, 369, 399, 430, 474, 532, 554, 648, 685, 732, 766, 792, 821, 871, 895, 924, 930, 950, 970, 984, 1033, 1051, 1065, 1114, 1129, 1132, 1171, 1186, 1202, 1246, 1262, 1270, 1284, 1293, 1314, 1338, 1346, 1355, 1372, 1388, 1413, 1419, 1466, 1482, 1493, 1502, 1504, 1515, 1520, 1527, 3012, 3041, 3050, 3053, 3057, 3063, 3092, 3096, 3098, 3112, 3117, 3129, 3144, 3513, 3519
Zero-point energy: 145.8 kcal/mol
Entropy at 298.15 K (vibrations below 60 cm^-1 counted as 60): 403.4 J/(mol K)
Rotational constants (GHz): 1.310, 0.940, 0.752

OB(O)c1ccc(B(O)O)o1, C4H6B2O5

17
OB(O)c1ccc(B(O)O)o1
O 1.69 1.99 1.78
H 2.33 3.74 0.25
H -0.58 -1.79 2.10
O -1.96 -3.02 -0.47
C -0.64 -0.39 -1.59
H 1.33 1.20 2.18
C -0.63 -0.91 -0.32
C 0.54 0.98 -0.26
C 0.11 0.82 -1.55
O 1.82 3.13 -0.28
B 1.38 2.07 0.45
H -1.13 -0.84 -2.43
H -2.30 -3.77 0.03
B -1.25 -2.17 0.32
H 0.31 1.49 -2.36
O -1.10 -2.45 1.65
O 0.09 -0.07 0.50

Frequencies (harmonic, cm-1): 44, 67, 84, 118, 156, 203, 286, 364, 394, 486, 505, 516, 553, 565, 569, 614, 615, 619, 703, 722, 836, 906, 943, 950, 1012, 1015, 1030, 1033, 1040, 1142, 1164, 1220, 1343, 1364, 1372, 1447, 1455, 1580, 1621, 3258, 3270, 3863, 3864, 3873, 3878
Zero-point energy: 75.3 kcal/mol
Entropy at 298.15 K (vibrations below 60 cm^-1 counted as 60): 421.2 J/(mol K)
Rotational constants (GHz): 2.592, 0.585, 0.477

CSC(=S)CC(=O)O, C4H6O2S2

14
CSC(=S)CC(=O)O
H -0.96 2.02 -2.40
O 0.67 -1.85 2.65
C -0.43 -0.29 1.28
H -0.83 0.66 -3.55
S -0.88 -0.13 -1.35
H -1.29 -0.95 1.17
O 1.74 -1.25 0.78
C -0.26 0.61 0.08
S 0.44 2.08 0.18
H 1.46 -2.38 2.74
H 0.60 1.22 -2.64
C 0.79 -1.15 1.50
C -0.47 1.08 -2.61
H -0.58 0.32 2.17

Frequencies (harmonic, cm-1): 35, 45, 89, 165, 176, 219, 313, 321, 434, 496, 512, 612, 652, 715, 760, 876, 895, 976, 986, 1067, 1154, 1195, 1276, 1307, 1358, 1396, 1456, 1459, 1469, 1828, 3053, 3055, 3126, 3154, 3160, 3770
Zero-point energy: 62.3 kcal/mol
Entropy at 298.15 K (vibrations below 60 cm^-1 counted as 60): 405.6 J/(mol K)
Rotational constants (GHz): 2.366, 0.907, 0.767